## Computed bonds broken and formed (gas phase, 298.15 K, bond dissociation enthalpies in kJ/mol, ±3 kJ/mol)

O=C(CCC#COC(F)(F)F)Nc1ccccc1 + ammonia (N) -> NCCC(=O)Nc1ccccc1 + trifluoromethoxyacetylene (C#COC(F)(F)F)
Broken: C-C in O=C(CCC#COC(F)(F)F)Nc1ccccc1 516.4, N-H in ammonia (N) 448.6
Formed: C-N in NCCC(=O)Nc1ccccc1 372.9, C-H in trifluoromethoxyacetylene (C#COC(F)(F)F) 548.5
ΔH = 965.0 - 921.4 = 43.6 kJ/mol